Electron affinities of radicals (computed, isolated molecules, 298.15 K, ±0.5 kcal/mol)

radical: anion | electron affinity (kcal/mol)
- [C]#CCCC(CO)S(C)(=O)=O: [C-]#CCCC(CO)S(C)(=O)=O | 82.1
- C#CCC[C](CO)S(C)(=O)=O: C#CCC[C-](CO)S(C)(=O)=O | 51.6
- C#CCCC(C[O])S(C)(=O)=O: C#CCCC(C[O-])S(C)(=O)=O | 66.0
- C#CCCC(CO)S([CH2])(=O)=O: C#CCCC(CO)S([CH2-])(=O)=O | 59.9
- C=C(C)C(C)C[O]: C=C(C)C(C)C[O-] | 47.4
- C=C(C)C(C[O])CCOC: C=C(C)C(C[O-])CCOC | 49.1
- C=C(C)CC(C[O])CCO: C=C(C)CC(C[O-])CCO | 63.0
- C=C(C)CC(CO)CC[O]: C=C(C)CC(CO)CC[O-] | 59.7
- C=C(C)CCC[O]: C=C(C)CCC[O-] | 45.0
- C=CC(C)C[O]: C=CC(C)C[O-] | 45.5
- C=CC(CC)C[O]: C=CC(CC)C[O-] | 45.9
- C=CC(C[O])CS(C)(=O)=O: C=CC(C[O-])CS(C)(=O)=O | 64.5
- C=CC([CH]S(C)(=O)=O)CO: C=CC([CH-]S(C)(=O)=O)CO | 53.9
- [CH2]S(=O)(=O)CC(C=C)CO: C=CC(CO)CS([CH2-])(=O)=O | 60.9
- C=CCC(C[O])CC(=O)OC: C=CCC(C[O-])CC(=O)OC | 49.8
- C=CCC([CH]C(=O)OC)CO: C=CCC([CH-]C(=O)OC)CO | 48.7
- C=CCC(C[O])CP(C)C: C=CCC(C[O-])CP(C)C | 50.9
- C=CCC(C[O])c1cccs1: C=CCC(C[O-])c1cccs1 | 54.8